Computed conformers (isolated molecules, atoms numbered as in the SMILES, hydrogens last, ±0.1 kcal/mol)

O=C(OCS)c1ccncc1Cl:

conformer: shape, energy above the lowest (kcal/mol)
1: O1-C2-O3-C4 2°; C2-O3-C4-S5 -78°; O3-C4-S5-H15 80°; O1-C2-C6-C7 37°, 0.00
2: O1-C2-O3-C4 3°; C2-O3-C4-S5 76°; O3-C4-S5-H15 -80°; O1-C2-C6-C7 32°, 0.07
3: O1-C2-O3-C4 -3°; C2-O3-C4-S5 171°; O3-C4-S5-H15 72°; O1-C2-C6-C7 -38°, 2.14
4: O1-C2-O3-C4 -1°; C2-O3-C4-S5 -178°; O3-C4-S5-H15 76°; O1-C2-C6-C7 155°, 2.18
5: O1-C2-O3-C4 2°; C2-O3-C4-S5 177°; O3-C4-S5-H15 74°; O1-C2-C6-C7 37°, 2.26

CN(C)[C@@H]1CO[C@@H]2CCCN[C@@H]12:

1: C1-N2-C4-C5 -69°; O6 on C7 equatorial; C4 on C12 equatorial, 0.00
2: C1-N2-C4-C5 -161°; O6 on C7 equatorial; C4 on C12 equatorial, 1.73
3: C1-N2-C4-C5 -59°; O6 on C7 equatorial; C4 on C12 equatorial, 3.41
4: C1-N2-C4-C5 171°, 5.70
5: C1-N2-C4-C5 62°, 6.77

CN(C)[C@@H]1CO[C@@H]2CCCN[C@H]12:

1: C1-N2-C4-C5 -176°, 0.00
2: C1-N2-C4-C5 -57°; hydrogen bond N11-H···N2 2.29 Å, 0.80
3: C1-N2-C4-C5 -179°, 1.12
4: C1-N2-C4-C5 -82°, 2.15
5: C1-N2-C4-C5 -52°; O6 on C7 equatorial; C4 on C12 axial, 2.35

CN(C)[C@@H]1CO[C@H]2CCCN[C@@H]21:

1: C1-N2-C4-C5 -69°; O6 on C7 equatorial; C4 on C12 equatorial, 0.00
2: C1-N2-C4-C5 66°; O6 on C7 equatorial; C4 on C12 equatorial, 0.69
3: C1-N2-C4-C5 171°; O6 on C7 equatorial; C4 on C12 equatorial, 1.56
4: C1-N2-C4-C5 -163°, 6.28
5: C1-N2-C4-C5 -145°, 6.76

CN(C)[C@@H]1CO[C@H]2CCCN[C@H]21:

1: C1-N2-C4-C5 -177°; O6 on C7 axial; C4 on C12 equatorial, 0.00
2: C1-N2-C4-C5 69°; O6 on C7 axial; C4 on C12 equatorial, 0.98
3: C1-N2-C4-C5 -66°; O6 on C7 equatorial; C4 on C12 axial, 2.41
4: C1-N2-C4-C5 -177°, 2.55
5: C1-N2-C4-C5 -173°, 4.16

C=C(C)[C@@H]1CC[C@@H]1C(C)=O:

1: C1-C2-C4-C5 17°; C6-C7-C8-C9 170°, 0.00
2: C1-C2-C4-C5 -8°; C6-C7-C8-C9 -35°, 0.98
3: C1-C2-C4-C5 15°; C6-C7-C8-C9 1°, 1.89
4: C1-C2-C4-C5 135°; C6-C7-C8-C9 -45°, 2.44